Conformers, computed (gas phase, atoms numbered as in the SMILES, hydrogens last, machine-learned potential, ±0.4 kJ/mol)

O=[N+]([O-])OCCBr

conformer,shape,energy above the lowest (kJ/mol)
1,O1-N2-O4-C5 179°; N2-O4-C5-C6 -80°; O4-C5-C6-Br7 -175°,0.0
2,O1-N2-O4-C5 -179°; N2-O4-C5-C6 179°; O4-C5-C6-Br7 -180°,2.0
3,O1-N2-O4-C5 -3°; N2-O4-C5-C6 -77°; O4-C5-C6-Br7 -61°,2.5
4,O1-N2-O4-C5 0°; N2-O4-C5-C6 179°; O4-C5-C6-Br7 -69°,3.7

O=[N+]([O-])c1ccc(CCC(F)(F)F)cc1

conformer,shape,energy above the lowest (kJ/mol)
1,O1-N2-C4-C5 0°; C6-C7-C8-C9 89°; C7-C8-C9-C10 -180°; C8-C9-C10-F11 -60°,0.0
2,O1-N2-C4-C5 178°; C6-C7-C8-C9 74°; C7-C8-C9-C10 70°; C8-C9-C10-F11 54°,4.0

O=[N+]([O-])c1ccc(CCC(F)F)cc1

conformer,shape,energy above the lowest (kJ/mol)
1,O1-N2-C4-C5 179°; C6-C7-C8-C9 75°; C7-C8-C9-C10 62°; C8-C9-C10-F11 177°,0.0
2,O1-N2-C4-C5 180°; C6-C7-C8-C9 89°; C7-C8-C9-C10 -180°; C8-C9-C10-F11 59°,0.3
3,O1-N2-C4-C5 178°; C6-C7-C8-C9 -104°; C7-C8-C9-C10 73°; C8-C9-C10-F11 -65°,5.6